# Tautomeric equilibria (calculated, isolated molecules, 298.15 K, machine-learned potential, ±2 kJ/mol)

tautomer A                             tautomer B                             ΔH (A to B) (kJ/mol)  ΔG (A to B) (kJ/mol)
CC(=O)CCCC(F)(F)F                      C=C(O)CCCC(F)(F)F                      50.8                  50.5
CC(=O)CCCC(F)(F)F                      CC(O)=CCCC(F)(F)F                      46.2                  45.3
CC(=O)CCC(Cl)=C=O                      C=C(O)CCC(Cl)=C=O                      49.1                  51.7
CC(=O)CCC(Cl)=C=O                      CC(O)=CCC(Cl)=C=O                      48.7                  50.1
C=Cc1ccc2nc(N(C)C)[nH]c2c1             CC=c1ccc2c(c1)N=C(N(C)C)N=2            51.4                  49.2
C=Cc1ccc2nc(N(C)C)[nH]c2c1             C=Cc1ccc2[nH]c(N(C)C)nc2c1             0.9                   1.3
O=C(O)C1C=C(c2ccc([N+](=O)[O-])cc2)C1  O=[N+]([O-])c1ccc(C2=CC(=C(O)O)C2)cc1  99.0                  96.0
COC1CCC(C(=O)O)C1                      COC1CCC(=C(O)O)C1                      103.6                 99.2
CCc1ccc2ccc(S)nc2c1                    CCc1ccc2ccc(=S)[nH]c2c1                -10.0                 -8.7
CCc1ccc2ccc(S)nc2c1                    CC=c1ccc2c(c1)NC(=S)CC=2               107.3                 105.2
CCc1ccc2ccc(S)nc2c1                    CC=c1ccc2c(c1)NC(S)=CC=2               129.9                 125.2
CCc1ccc2ccc(S)nc2c1                    CCc1ccc2c(c1)=NC(=S)CC=2               160.3                 158.4
O=[N+]([O-])Cc1cccs1                   [O-][N+](O)=Cc1cccs1                   21.6                  23.6
CC(=O)Nc1ccc2ccc(C3CC3)cc2n1           CC(O)=Nc1ccc2ccc(C3CC3)cc2n1           21.4                  24.8
CC(=O)Nc1ccc2ccc(C3CC3)cc2n1           CC(=O)N=c1ccc2ccc(C3CC3)cc2[nH]1       18.5                  20.3
CC(=O)Nc1ccc2ccc(C3CC3)cc2n1           C=C(O)N=c1ccc2ccc(C3CC3)cc2[nH]1       124.0                 127.0
CC(=O)Nc1ccc2ccc(C3CC3)cc2n1           C=C(O)Nc1ccc2ccc(C3CC3)cc2n1           83.1                  86.6